Proton affinities, computed (isolated molecules, 298.15 K, from a machine-learned potential, ±1.9 kJ/mol)

**OC1CCOC1**

| ion formed | atom | proton affinity (kJ/mol) |
| --- | --- | --- |
| OC1CC[OH+]C1 | O | 827.0 |
| [OH2+]C1CCOC1 | O | 792.2 |

**C#CN1CCC(C#N)C1**

| ion formed | atom | proton affinity (kJ/mol) |
| --- | --- | --- |
| C#C[NH+]1CCC(C#N)C1 | N | 849.1 |
| C#CN1CCC(C#[NH+])C1 | N | 803.8 |

**CC(C)(C)NCC(=O)O**

| ion formed | atom | proton affinity (kJ/mol) |
| --- | --- | --- |
| CC(C)(C)[NH2+]CC(=O)O | N | 949.1 |

**CC(=O)C=CC1CC1**

| ion formed | atom | proton affinity (kJ/mol) |
| --- | --- | --- |
| CC(=[OH+])C=CC1CC1 | O | 891.5 |

**CN(C)CC(=O)CC#N**

| ion formed | atom | proton affinity (kJ/mol) |
| --- | --- | --- |
| C[NH+](C)CC(=O)CC#N | N | 928.9 |
| CN(C)CC(=O)CC#[NH+] | N | 803.7 |

**CS(=O)(=O)CS(=O)(=O)O**

| ion formed | atom | proton affinity (kJ/mol) |
| --- | --- | --- |
| CS(=O)(=[OH+])CS(=O)(=O)O | O | 763.2 |
| CS(=O)(=O)CS(=O)(O)=[OH+] | O | 748.3 |

**N#Cc1[nH]ncc1S**

| ion formed | atom | proton affinity (kJ/mol) |
| --- | --- | --- |
| N#Cc1[nH][nH+]cc1S | N | 830.4 |
| [NH+]#Cc1[nH]ncc1S | N | 780.0 |
| N#Cc1[nH]ncc1[SH2+] | S | 738.6 |

**O=C(CBr)OCS**

| ion formed | atom | proton affinity (kJ/mol) |
| --- | --- | --- |
| [OH+]=C(CBr)OCS | O | 811.8 |
| O=C(CBr)OC[SH2+] | S | 762.6 |
| O=C(CBr)[OH+]CS | O | 734.0 |

**O=CCSCC(=O)O**

| ion formed | atom | proton affinity (kJ/mol) |
| --- | --- | --- |
| O=CCSCC(O)=[OH+] | O | 858.5 |
| O=C(O)CSCC=[OH+] | O | 848.5 |
| O=CC[SH+]CC(=O)O | S | 810.7 |

**N#CC=CC=N**

| ion formed | atom | proton affinity (kJ/mol) |
| --- | --- | --- |
| N#CC=CC=[NH2+] | N | 871.8 |
| N=CC=CC#[NH+] | N | 805.0 |